Reaction enthalpies from bond strengths, calculated (gas phase, 298.15 K, bond dissociation enthalpies in kJ/mol, machine-learned potential, ±1.8 kJ/mol):

NNC1CSCN1 + [H][H] -> NC1CSCN1 + N; broken N-N in NNC1CSCN1 278.6, H-H in [H][H] 435.4; formed N-H in NC1CSCN1 429.1, N-H in N 448.6; ΔH 714.0 - 877.7 = -163.7 kJ/mol